Calculated acidities of CCc1nc(S)co1 (isolated molecules, 298.15 K, machine-learned potential, ±0.5 kcal/mol):

ion formed: atom; deprotonation enthalpy (kcal/mol)
- CCc1nc([S-])co1: S; 341.1